Electron affinities of radicals (calculated, isolated molecules, 298.15 K, ±0.02 eV)

radical: anion; electron affinity (eV)
[CH2]C(=O)Oc1csc(SC)n1: [CH2-]C(=O)Oc1csc(SC)n1; 2.286
[CH2]C(=O)Oc1cnc([N+](=O)[O-])cn1: [CH2-]C(=O)Oc1cnc([N+](=O)[O-])cn1; 3.016
C=Cc1cc([NH])oc1NC(C)=O: C=Cc1cc([NH-])oc1NC(C)=O; 1.805
C=Cc1cc(N)oc1[N]C(C)=O: C=Cc1cc(N)oc1[N-]C(C)=O; 2.040
[CH2]C(=O)Nc1oc(N)cc1C=C: C=Cc1cc(N)oc1NC([CH2-])=O; 1.915
[O]C(Cc1ccco1)C(O)C(F)(F)F: [O-]C(Cc1ccco1)C(O)C(F)(F)F; 3.229
[O]C(C(O)Cc1ccco1)C(F)(F)F: [O-]C(C(O)Cc1ccco1)C(F)(F)F; 3.318
Cc1nnc(C=C[O])c(N)c1SC1CC1CO: Cc1nnc(C=C[O-])c(N)c1SC1CC1CO; 2.716
Cc1nnc(C=CO)c([NH])c1SC1CC1CO: Cc1nnc(C=CO)c([NH-])c1SC1CC1CO; 3.045
[NH]CC=CCF: [NH-]CC=CCF; 1.087